Distorted molecules, calculated positions (Å) and forces (kcal/mol/Å, ±0.2). Atoms in the order of the SMILES, hydrogens last

**CC(=O)NC(=S)NC#N**

Energy above the relaxed shape: 11.5 kcal/mol

{"atoms": ["C", "C", "O", "N", "C", "S", "N", "C", "N", "H", "H", "H", "H", "H"],
 "positions": [[1.007, 1.276, -1.89], [0.022, 0.744, -0.81], [-1.013, 1.139, -0.63], [0.666, -0.31, -0.082], [0.11, -1.017, 0.981], [0.942, -2.205, 1.73], [-1.156, -0.615, 1.297], [-1.849, -1.185, 2.296], [-2.498, -1.637, 3.143], [0.421, 1.413, -2.795], [1.87, 0.65, -2.098], [1.349, 2.256, -1.561], [1.598, -0.615, -0.305], [-1.56, 0.141, 0.741]],
 "forces": [[-21.3, 3.9, 9.0], [238.8, -83.0, -49.5], [-187.4, 70.0, 34.0], [-32.1, 9.8, 8.4], [11.5, -0.9, -6.1], [-0.6, -1.2, 1.9], [-3.5, 2.7, -0.6], [-1.3, 0.2, 0.4], [0.5, 0.5, -0.7], [1.7, 1.3, -2.5], [-3.4, -2.9, 4.0], [0.1, 0.2, -0.4], [-1.0, 4.0, -3.7], [-1.8, -4.6, 5.8]]}

**CC#C/C(CCO)=N/C**

Energy above the relaxed shape: 182.6 kcal/mol

{"atoms": ["C", "C", "C", "C", "C", "C", "O", "N", "C", "H", "H", "H", "H", "H", "H", "H", "H", "H", "H", "H"],
 "positions": [[1.305, -3.239, 0.826], [0.764, -2.15, 0.271], [0.811, -1.127, -0.163], [0.125, 0.164, -0.483], [0.298, 1.139, 0.569], [-1.015, 1.088, 1.273], [-2.298, 0.97, 0.746], [0.103, 0.169, -1.647], [-0.333, 1.717, -2.075], [1.125, -4.149, 0.44], [2.353, -3.536, 1.154], [0.87, -3.435, 1.958], [0.169, 2.138, 0.063], [1.15, 1.115, 1.073], [-1.089, 1.967, 2.045], [-0.858, -0.055, 1.988], [-2.469, 0.446, 0.132], [-0.686, 1.65, -3.316], [0.495, 2.491, -2.175], [-1.178, 2.033, -1.749]],
 "forces": [[37.2, -109.4, 178.2], [29.1, -203.8, 79.4], [-67.2, 293.6, -83.8], [145.2, -99.4, 185.3], [-151.4, 90.5, -102.7], [-2.9, -67.7, 165.4], [52.5, 195.5, 170.9], [-72.0, 138.2, -262.9], [116.6, -75.5, -180.2], [-35.3, -69.4, -47.7], [-6.1, 50.2, -22.8], [10.1, 15.0, -55.5], [23.5, -13.6, 6.7], [73.1, -13.8, 59.2], [1.2, -42.5, -31.8], [-11.0, 74.0, -32.8], [-33.5, -172.7, -192.5], [28.5, -5.1, 74.3], [-20.3, -30.3, 19.2], [-117.2, 46.1, 73.8]]}

**C=CC(=C)B(O)O**

Energy above the relaxed shape: 80.5 kcal/mol

{"atoms": ["C", "C", "C", "C", "B", "O", "O", "H", "H", "H", "H", "H", "H", "H"],
 "positions": [[-0.018, -2.219, -0.43], [-0.891, -1.142, 0.005], [-0.487, 0.343, 0.158], [-1.332, 1.196, 0.556], [1.106, 0.778, -0.058], [2.063, -0.1, 0.066], [1.17, 2.017, -0.518], [-0.704, -3.343, -0.173], [1.012, -2.018, -0.483], [-1.852, -1.161, 0.35], [-2.462, 0.842, 0.992], [-0.797, 2.164, 0.909], [2.825, 0.286, -0.145], [0.548, 2.592, -0.799]],
 "forces": [[-168.7, 2.6, 78.1], [125.5, 1.5, -39.6], [115.2, -141.2, -46.2], [-100.8, 84.8, 97.7], [-144.0, 0.5, -11.0], [-60.2, -62.0, 34.8], [130.0, -17.0, 15.9], [68.6, 75.1, -29.1], [24.2, -10.4, -10.3], [-60.6, -32.2, 9.2], [71.8, 33.0, -34.7], [-46.7, -25.2, -13.8], [120.7, 46.3, -29.5], [-75.0, 44.3, -21.5]]}